# (NaAlF4)2 clusters (±0.05 eV), calculated

isomer  shape  neighbours per atom  relative energy (eV)
A       long   2.7                  0.0
B       long   2.3                  0.1
C       long   2.7                  0.2
D       long   2.3                  0.3
E       long   2.2                  0.4

Isomer A (Å):
12
Al2Na2F8
F       2.893     -0.765     -1.608
Al      2.404      0.555     -0.685
F      -1.804     -1.192      0.595
Al     -1.312     -2.510     -0.330
Na      0.192     -0.357      1.131
F       2.345      0.200      0.960
F       0.369     -2.392     -0.014
F      -1.253     -2.150     -1.974
F       3.109      1.980     -1.069
F      -2.017     -3.937      0.050
Na      0.895     -1.589     -2.150
F       0.723      0.441     -1.000

Neighbours:
Al: 2 with 4 F
F: 4 with 1 Al and 1 Na, 2 with 1 Al and 2 Na, 2 with 1 Al
Na: 2 with 4 F

Isomer B (Å):
atom,x,y,z
F,1.155,-0.357,-3.995
Na,-2.370,-0.886,-0.653
Al,0.701,-0.500,-2.427
F,1.413,-1.772,-1.566
F,-1.567,-1.103,3.570
F,-1.805,0.311,1.139
F,0.568,-0.824,1.820
F,-0.971,-0.653,-2.238
F,-1.615,-2.207,0.975
Na,1.960,-0.576,0.232
F,1.204,0.744,-1.397
Al,-1.106,-0.965,2.004

Neighbours:
Al: 2 with 4 F
F: 6 with 1 Al and 1 Na, 2 with 1 Al
Na: 2 with 3 F

Isomer C (Å):
atom,x,y,z
F,-1.345,-0.906,0.566
F,-1.288,0.516,-1.544
F,0.496,-1.552,-1.065
F,2.429,0.548,1.090
F,-2.136,-2.153,-1.867
Na,0.962,-1.135,1.079
F,2.211,2.642,2.962
Na,-1.223,1.475,0.469
Al,-1.126,-1.105,-1.120
Al,1.495,1.766,1.781
F,0.677,2.641,0.598
F,0.180,0.777,2.256

Neighbours:
Al: 2 with 4 F
F: 4 with 1 Al and 1 Na, 2 with 1 Al and 2 Na, 2 with 1 Al
Na: 2 with 4 F